Geometry of FCBCOC(F)(F)F, C3H5BF4O (computed, isolated molecules, Å, at the energy minimum)

14
FCBCOC(F)(F)F C3H5BF4O
F 1.461 -1.332 -1.959
C -0.282 1.962 1.552
F -0.160 2.901 0.606
H 0.528 -2.944 -1.173
H 0.243 0.890 -0.777
F 0.919 1.854 2.135
B -0.484 -1.139 -0.448
O -0.726 0.798 1.069
C 0.113 0.201 0.064
H 1.116 0.026 0.465
H -0.355 -2.093 -2.421
F -1.143 2.394 2.456
C 0.277 -1.944 -1.540
H -1.507 -1.574 -0.028

Rotational constants (GHz): 3.881, 0.658, 0.628